Electron affinities of radicals (calculated, gas phase, 298.15 K, ±0.5 kcal/mol):

radical: anion, electron affinity (kcal/mol)
C=CC(O)[C](O)C=O: C=CC(O)[C-](O)C=O, 42.7
COC(O)[C](O)C=O: COC(O)[C-](O)C=O, 43.7
CC(C)(C)C(O)[C](O)C=O: CC(C)(C)C(O)[C-](O)C=O, 44.5
CC(=O)NC(O)[C](O)C=O: CC(=O)NC(O)[C-](O)C=O, 48.4
[CH2]C(=O)NC(O)C(O)C=O: [CH2-]C(=O)NC(O)C(O)C=O, 57.4
CC(C)(C)C([O])C(O)C=O: CC(C)(C)C([O-])C(O)C=O, 68.4
CC(C)(C)C(O)C([O])C=O: CC(C)(C)C(O)C([O-])C=O, 71.4
C=CC([O])C(O)C=O: C=CC([O-])C(O)C=O, 71.5
COC([O])C(O)C=O: COC([O-])C(O)C=O, 71.6
COC(O)C([O])C=O: COC(O)C([O-])C=O, 73.3
C=CC(O)C([O])C=O: C=CC(O)C([O-])C=O, 75.1
CC(=O)NC(O)C([O])C=O: CC(=O)NC(O)C([O-])C=O, 76.1
CC(=O)NC([O])C(O)C=O: CC(=O)NC([O-])C(O)C=O, 76.6
CC(=O)[N]C(O)C(O)C=O: CC(=O)[N-]C(O)C(O)C=O, 85.8